# Geometry and vibrations, calculated (isolated molecules, Å, at the energy minimum)

## C=CC[SiH2]Cc1ccc(Cl)cc1, C10H13ClSi

Vibrational wavenumbers, cm⁻¹: 20, 42, 54, 87, 108, 129, 206, 240, 259, 325, 365, 389, 400, 416, 500, 525, 594, 609, 640, 655, 694, 712, 755, 783, 826, 835, 843, 853, 907, 926, 950, 960, 963, 980, 1020, 1035, 1069, 1100, 1120, 1142, 1185, 1196, 1199, 1224, 1241, 1308, 1328, 1336, 1434, 1437, 1455, 1466, 1530, 1618, 1645, 1683, 2227, 2233, 3028, 3042, 3083, 3097, 3137, 3145, 3177, 3183, 3210, 3211, 3235
Zero-point energy: 5.351 eV
Entropy at 298.15 K (vibrations below 60 cm^-1 counted as 60): 477.8 J/(mol K)
Rotational constants (GHz): 1.303, 0.351, 0.306

25
C=CC[SiH2]Cc1ccc(Cl)cc1 C10H13ClSi
C -2.8531 -0.5075 1.3056
C -2.3147 -0.2887 0.0441
C 3.1530 0.0594 0.1543
H -0.2242 -2.1008 2.7313
C 1.4168 1.7618 -0.4693
C 2.6786 0.9875 -0.6782
Si 0.1231 1.3606 -1.7690
H 3.2253 1.1939 -1.5930
C -0.4363 -0.4288 -1.6303
C -2.0882 -1.1564 2.2653
H 0.6944 1.5984 -3.1141
H 4.0635 -0.4784 -0.0665
Cl -2.7496 -1.4299 3.8427
H -3.8537 -0.1803 1.5457
C -1.0235 -0.7135 -0.2778
H 2.6461 -0.1723 1.0824
H -1.0513 2.2421 -1.5883
H 1.0014 1.5594 0.5205
H -1.1690 -0.6224 -2.4163
H 0.7205 -1.7060 0.4775
H 0.4201 -1.0782 -1.8189
C -0.8031 -1.5909 1.9754
H 1.6149 2.8355 -0.5276
C -0.2808 -1.3663 0.7067
H -2.9100 0.2215 -0.7022

## C=CC[SiH2]F, C3H7FSi

Vibrational wavenumbers, cm⁻¹: 60, 77, 177, 281, 415, 517, 600, 744, 771, 852, 871, 924, 929, 947, 988, 1019, 1047, 1187, 1219, 1329, 1442, 1466, 1683, 2270, 2278, 3046, 3102, 3145, 3156, 3241
Zero-point energy: 2.466 eV
Entropy at 298.15 K (vibrations below 60 cm^-1 counted as 60): 342.3 J/(mol K)
Rotational constants (GHz): 13.084, 1.768, 1.704

12
C=CC[SiH2]F C3H7FSi
H -0.2895 -0.2192 -1.8372
H 1.7945 -0.3446 -0.5121
H -0.0017 -1.8492 1.4563
C 0.9036 -1.4714 0.9992
H -1.1242 1.4723 1.2730
Si -0.7624 1.4947 -0.1530
H 1.8435 -1.7495 1.4519
C -0.3957 -0.2289 -0.7512
F -1.9934 2.1036 -0.9616
H 0.3986 2.3734 -0.3737
H -1.2358 -0.8791 -0.5021
C 0.8624 -0.7021 -0.0894

## C=CC[SiH2]Oc1ccccc1, C9H12OSi

Vibrational wavenumbers, cm⁻¹: 24, 34, 78, 88, 124, 187, 230, 308, 381, 401, 419, 493, 527, 566, 604, 622, 703, 713, 735, 760, 778, 801, 839, 908, 921, 926, 949, 954, 980, 984, 998, 1014, 1020, 1045, 1054, 1096, 1170, 1188, 1197, 1226, 1288, 1313, 1328, 1353, 1434, 1464, 1488, 1533, 1635, 1648, 1684, 2231, 2280, 3029, 3084, 3140, 3150, 3178, 3187, 3195, 3207, 3213, 3236
Zero-point energy: 4.981 eV
Entropy at 298.15 K (vibrations below 60 cm^-1 counted as 60): 442.8 J/(mol K)
Rotational constants (GHz): 1.550, 0.678, 0.594

23
C=CC[SiH2]Oc1ccccc1 C9H12OSi
H 1.1448 -2.8415 1.2210
C -1.0604 -1.2890 1.7018
C 1.7774 2.3444 -1.0283
H -3.3565 0.7832 0.0928
C 0.8814 1.8683 -1.9822
H -0.4233 -0.4626 2.0242
C -2.3060 -0.7655 1.0577
C 2.1954 1.5035 -0.0049
H 2.8985 1.8574 0.7359
H -0.8570 -3.5194 0.0613
C 0.8103 -0.2627 -0.8730
H 0.5553 2.5130 -2.7863
H -0.3064 0.1863 -2.6337
H -1.2942 -1.8825 2.5901
H 2.1483 3.3571 -1.0868
H -1.6437 1.1964 0.6551
C 0.3964 0.5699 -1.9086
C 1.7192 0.1978 0.0753
Si -0.0765 -2.3666 0.5357
H 2.0609 -0.4610 0.8629
O 0.3059 -1.5308 -0.8351
H -3.1262 -1.4667 0.9469
C -2.4436 0.4708 0.5780

## C=CC[SiH2][SiH3], C3H10Si2

Vibrational wavenumbers, cm⁻¹: 46, 65, 104, 150, 222, 369, 410, 429, 502, 559, 601, 682, 708, 796, 844, 911, 923, 947, 951, 956, 961, 1016, 1057, 1188, 1224, 1326, 1440, 1468, 1683, 2221, 2226, 2234, 2242, 2253, 3038, 3092, 3140, 3151, 3237
Zero-point energy: 3.061 eV
Entropy at 298.15 K (vibrations below 60 cm^-1 counted as 60): 380.3 J/(mol K)
Rotational constants (GHz): 3.858, 1.926, 1.400

15
C=CC[SiH2][SiH3] C3H10Si2
H 1.2854 1.0002 -0.9041
C -0.0904 1.5011 0.6521
H -1.0712 1.9192 0.8513
H 0.4391 1.4970 2.6917
H -0.0727 1.9892 -1.4355
H -0.6666 -2.0825 1.3751
C 0.7311 1.2697 1.6771
C 0.2150 1.1699 -0.7735
Si -0.0821 -2.1901 0.0238
H -0.3971 -0.6809 -2.7333
H 1.3910 -2.2342 0.1515
Si -0.7024 -0.3865 -1.3146
H -0.5344 -3.4593 -0.5840
H 1.7171 0.8496 1.5225
H -2.1616 -0.1624 -1.2002